## Calculated bonds broken and formed (gas phase, 298.15 K, bond dissociation enthalpies in kJ/mol, ±2 kJ/mol)

CN(C)c1cncc(Cl)c1 + Cl (hydrogen chloride) → CN(C)c1cncc(Cl)c1Cl + [H][H] (hydrogen): ΔH 80.0 kJ/mol
  broken: C-H in CN(C)c1cncc(Cl)c1 471.9, Cl-H in Cl (hydrogen chloride) 431.1
  formed: C-Cl in CN(C)c1cncc(Cl)c1Cl 387.6, H-H in [H][H] (hydrogen) 435.4

CC(C)C(N)=O + ClCl (chlorine) → CC(C)C(=O)Cl + NCl: ΔH 41.8 kJ/mol
  broken: C-N in CC(C)C(N)=O 410.5, Cl-Cl in ClCl (chlorine) 242.0
  formed: C-Cl in CC(C)C(=O)Cl 354.3, N-Cl in NCl 256.4

CC(=O)NCC(=O)NCBr + C (methane) → CCNC(C)=O + O=CNCBr: ΔH 52.8 kJ/mol
  broken: C-C in CC(=O)NCC(=O)NCBr 359.1, C-H in C (methane) 438.0
  formed: C-C in CCNC(C)=O 349.8, C-H in O=CNCBr 394.5